Deprotonation enthalpies of O=C(O)c1cc(Cl)ccn1 (computed, isolated molecules, 298.15 K, ±0.5 kcal/mol)

ion formed: atom; deprotonation enthalpy (kcal/mol)
O=C([O-])c1cc(Cl)ccn1: O; 339.8